Isomers (calculated, isolated molecules, 298.15 K)

C8H9Cl (±1.7 kJ/mol):

isomer: relative enthalpy (kJ/mol)
C#CCCC[C@H](Cl)C#C: 354
C#CCC[C@H](Cl)C#CC: 334
C#CC/C=C/C(=C)CCl: 282
CCc1cccc(Cl)c1: 1
Cc1ccc(CCl)cc1: 0

C7H12N2O3 (±2 kJ/mol):

CC(C)(C)C[C@](O)(C#N)[N+](=O)[O-]: 302
CC(C)(C)[C@](O)(C#N)C[N+](=O)[O-]: 286
COC[C@](O)(C#N)CNC(C)=O: 44
COCC[C@](O)(C#N)NC(C)=O: 37
CC(=O)N[C@](O)(C#N)CCCO: 0

C14H19N (±1 kJ/mol):

Nc1ccc([C@H]2CC[C@H](C3CC3)C2)cc1: 0
Nc1ccc([C@H]2CC[C@@H](C3CC3)C2)cc1: 0

C14H20O2S (±3 kJ/mol):

CS(=O)(=O)[C@H]1CCCC[C@@H]1Cc1ccccc1: 14
CS(=O)(=O)[C@@H]1CC[C@@H](Cc2ccccc2)CC1: 5
CS(=O)(=O)[C@H]1CCC[C@@H](Cc2ccccc2)C1: 3
Cc1ccc([C@@H]2CC[C@@H](S(C)(=O)=O)CC2)cc1: 0

C12H17N3 (±1 kJ/mol):

C#C[C@H]1CCN([C@H](C#N)NC2CCC2)C1: 0
C#C[C@H]1CCN([C@@H](C#N)NC2CCC2)C1: 0

C6H7Cl (±0.7 kJ/mol):

C#CC/C=C\CCl: 9
C#CC/C=C/CCl: 0